# Enthalpies of isomers of C10H18O, computed (gas phase, 298.15 K, ±2 kJ/mol)

isomer	ΔH relative to the lowest isomer listed (kJ/mol)
CO[C@H]1C[C@H]1/C=C/C(C)(C)C	210
CC[C@H]1CCC[C@@H](C(C)=O)C1	0
CC(C)(C)[C@H]1CCCCC1=O	6
CO[C@H]1CC[C@H]2CCCC[C@@H]21	55
C=CC/C=C(\O)CC(C)(C)C	119
CC(C)[C@@H]1CC[C@@H](C=O)CC1	28
CCC(=O)C1(C)CCCCC1	0
C1CC[C@H]2COCCC[C@@H]2C1	52
CO[C@H]1CCC[C@H]2CCC[C@@H]21	55
C=C(CC)CO/C=C/C(C)C	172
CC(C)(C)C=C=CCCCO	187
OCC[C@H]1CC[C@H]2CCC[C@@H]12	39